## Reaction enthalpies from bond strengths (calculated, gas phase, 298.15 K, bond dissociation enthalpies in kJ/mol, ±2 kJ/mol)

Cc1ccc(CN)[nH]1 + methane, C → CCc1ccc(C)[nH]1 + ammonia, N; broken C-N in Cc1ccc(CN)[nH]1 299, C-H in methane, C 438; formed C-C in CCc1ccc(C)[nH]1 309, N-H in ammonia, N 449; ΔH 737 - 758 = -21 kJ/mol

COc1ccc(COS(C)(=O)=O)cc1 + chloromethane, CCl → COc1ccc(C(C)OS(C)(=O)=O)cc1 + hydrogen chloride, Cl; broken C-H in COc1ccc(COS(C)(=O)=O)cc1 377, C-Cl in chloromethane, CCl 350; formed C-C in COc1ccc(C(C)OS(C)(=O)=O)cc1 343, H-Cl in hydrogen chloride, Cl 431; ΔH 727 - 774 = -47 kJ/mol